# Enthalpies of homolysis of CNc1ccccn1 (computed, gas phase, 298.15 K, ±0.5 kcal/mol)

bond	radicals formed	enthalpy of homolysis (kcal/mol)
C-N	methyl radical ([CH3]) + [NH]c1ccccn1	76.4
C-H	[CH2]Nc1ccccn1 + hydrogen atom ([H])	91.3
N-H	C[N]c1ccccn1 + hydrogen atom ([H])	92.2
C-N	C[NH] + [c]1ccccn1	101.6
C-H	CNc1ccc[c]n1 + hydrogen atom ([H])	107.1
C-H	CNc1c[c]ccn1 + hydrogen atom ([H])	111.8
C-H	CNc1[c]cccn1 + hydrogen atom ([H])	112.6
C-H	CNc1cc[c]cn1 + hydrogen atom ([H])	114.6